Geometry, calculated (isolated molecules, Å, at the energy minimum):

24
C9H11NO3
C -1.567 0.298 -1.089
C -0.388 -0.791 0.822
H 1.556 -1.239 2.551
H -1.167 -2.493 1.777
H -2.436 0.283 -1.737
H 0.433 -0.085 0.784
H 0.382 -1.734 3.748
H -1.576 2.250 -2.973
O 2.429 -3.402 3.474
H 0.291 1.405 -0.719
H -0.647 4.006 -4.173
N 0.105 4.146 -3.528
C -1.472 -0.646 -0.128
H 2.704 -4.328 3.464
C 0.335 3.280 -2.501
C 1.289 -3.338 2.757
H 0.819 4.815 -3.747
O 1.321 3.365 -1.792
C 0.739 -1.935 2.732
C -0.595 1.337 -1.338
C -0.361 -1.769 1.739
H -2.270 -1.375 -0.048
O 0.791 -4.301 2.238
C -0.716 2.251 -2.313
SMILES: NC(=O)/C=C/C=C\C=C\CC(=O)O

32
C11H16ClNO2Si
H -1.641 0.752 -3.610
C -0.291 0.392 0.779
H -1.854 3.280 1.624
C -0.737 1.710 0.672
H 2.332 1.745 -2.196
O 2.006 -1.182 2.638
C 1.003 -1.118 -3.133
C -1.524 0.286 2.818
Si 0.312 0.319 -2.182
C -1.500 0.562 -2.544
C 0.911 -1.872 3.076
H -2.075 -0.330 -2.290
H -1.881 -0.272 3.677
H 0.452 -2.035 -2.920
H 0.890 2.745 -2.013
C -1.524 2.251 1.676
N -1.929 1.552 2.738
Cl 1.280 -3.649 3.287
H 0.941 -0.928 -4.205
H 1.302 2.077 -3.588
H 2.017 -1.212 1.667
H 2.047 -1.288 -2.871
O 1.481 -0.936 -0.073
H -1.926 1.401 -1.996
H -0.061 -2.305 1.226
C -0.299 -1.783 2.151
H -1.125 -2.312 2.627
C -0.693 -0.354 1.895
H -0.455 2.319 -0.176
C 1.297 1.869 -2.517
H 0.677 -1.533 4.082
C 0.568 -0.152 -0.320
SMILES: C[Si](C)(C)C(=O)c1ccncc1C[C@H](O)Cl

23
C10H9F3O
O -1.865 1.558 -2.166
H 0.515 2.083 -1.311
C 0.537 -0.142 1.216
C -1.117 0.805 -1.308
C -3.037 -0.340 -0.127
C 3.216 -0.391 0.524
C 2.749 -0.974 1.698
H -1.410 2.388 -2.331
H 1.041 -1.273 2.962
C 0.987 0.424 0.020
H -1.126 -1.159 -0.484
C -1.806 -0.482 -0.993
F -4.037 0.284 -0.749
H -0.492 -0.009 1.516
H 2.710 0.750 -1.219
F -3.486 -1.550 0.234
C 0.105 1.168 -0.893
C 2.344 0.303 -0.304
F -2.787 0.339 1.001
H 3.427 -1.515 2.343
H -2.136 -0.945 -1.923
H 4.258 -0.479 0.252
C 1.410 -0.843 2.042
SMILES: O/C(=C/c1ccccc1)CC(F)(F)F